Geometry, computed (isolated molecules, Å, at the energy minimum)

**CC[C@@H](C#N)O[C@@H]1CN[C@@H](N)C[C@@]1(F)OC(=O)c1nn[nH]n1, C11H16FN7O3**

Rotational constants (GHz): 0.374, 0.231, 0.160

38
CC[C@@H](C#N)O[C@@H]1CN[C@@H](N)C[C@@]1(F)OC(=O)c1nn[nH]n1 C11H16FN7O3
H -2.88 1.56 2.28
N -2.43 1.95 -1.21
H 4.64 -1.62 0.73
C 1.62 0.49 2.24
O 1.37 0.44 -2.99
C -4.21 0.09 1.38
F 1.33 1.67 -0.41
H 2.42 -1.43 -0.31
C 1.21 0.32 -0.21
C -2.11 1.30 -0.31
H 5.32 -0.34 -0.02
C -1.76 0.45 0.85
C -2.85 0.53 1.91
N -2.60 -1.33 -3.60
C 0.41 -0.02 -2.45
C 2.56 -0.35 -0.35
N 4.78 -0.62 0.78
C 3.50 0.06 0.79
H -4.55 0.74 0.58
H 3.70 1.13 0.71
N -1.83 -1.09 -2.56
N -0.93 -0.44 -4.50
H 2.99 -0.07 -1.31
H -1.67 -0.57 0.48
H 0.37 -0.97 1.27
O 0.24 -0.18 -1.11
O -0.54 0.89 1.42
H -2.53 -0.10 2.74
H -4.95 0.13 2.18
C -0.79 -0.53 -3.16
H 1.20 0.26 3.22
H 3.50 -0.11 2.80
H 1.77 1.57 2.18
N 2.84 -0.28 2.04
N -2.10 -0.96 -4.77
C 0.61 0.10 1.18
H -3.51 -1.75 -3.52
H -4.17 -0.93 1.01

**CC[C@@H](C#N)O[C@@H]1CN[C@@H](N)C[C@]1(F)OC(=O)c1nn[nH]n1, C11H16FN7O3**

Rotational constants (GHz): 0.408, 0.228, 0.170

38
CC[C@@H](C#N)O[C@@H]1CN[C@@H](N)C[C@]1(F)OC(=O)c1nn[nH]n1 C11H16FN7O3
O -1.50 -0.37 -0.68
C -1.34 -0.11 -1.99
C -1.24 0.90 2.81
H -2.56 -0.35 1.63
C 0.14 1.28 0.23
N -2.57 -3.05 -3.39
H 0.25 1.83 -0.70
H 3.17 -0.88 1.50
H -0.44 3.03 1.32
H -2.07 2.52 3.70
C 3.31 -0.18 -0.54
N -2.33 1.84 3.00
C 3.66 -1.16 0.57
H -1.19 0.28 3.70
H 3.64 0.83 -0.28
N 0.07 1.56 2.71
N -2.44 -2.32 -2.30
H 3.35 -2.17 0.31
N 0.96 -2.45 -1.68
H -3.02 -3.95 -3.39
H 1.28 2.65 1.41
O 1.14 0.28 0.36
H 1.62 0.61 -1.62
O -0.89 0.89 -2.47
C 1.82 -0.11 -0.82
C -1.53 -0.01 1.62
F -2.16 1.66 0.05
C -1.25 0.64 0.28
C 1.32 -1.42 -1.30
H -2.55 2.33 2.15
H -0.88 -0.89 1.67
H 4.74 -1.17 0.74
H 0.80 0.87 2.85
N -2.06 -2.51 -4.49
H 3.82 -0.46 -1.47
C -1.80 -1.27 -2.79
C 0.28 2.21 1.43
N -1.56 -1.37 -4.12

**CC[C@@H](C#N)O[C@@H]1CN[C@H](N)C[C@@]1(F)OC(=O)c1nn[nH]n1, C11H16FN7O3**

Rotational constants (GHz): 0.377, 0.198, 0.154

38
CC[C@@H](C#N)O[C@@H]1CN[C@H](N)C[C@@]1(F)OC(=O)c1nn[nH]n1 C11H16FN7O3
H -1.38 -0.86 -2.72
H 5.01 -0.16 -1.73
O 0.95 -0.31 -1.70
H -3.69 1.65 -2.39
O 0.68 0.19 2.33
N -3.19 0.79 4.50
H -3.03 0.14 -0.56
H -3.98 0.09 -2.76
O -1.12 0.80 1.09
H -0.82 1.57 -2.09
H 4.76 -1.26 -0.38
N 2.43 -3.25 -0.91
C -0.40 0.87 -0.14
H -0.54 -2.41 -1.15
F 0.60 1.78 0.02
C 2.30 -0.71 -1.61
H -1.82 2.29 -0.81
N -2.16 0.45 5.26
H 3.00 1.19 -1.00
N -1.03 0.28 4.61
H 2.69 -0.62 -2.62
H 0.79 -0.88 0.30
H 2.76 0.09 0.34
C -1.38 1.37 -1.17
C -2.45 0.31 -1.47
H -1.53 -1.66 0.09
C -0.47 0.49 2.22
H -2.24 0.33 6.25
C -0.97 -1.47 -0.82
H 5.20 0.42 -0.07
C 4.61 -0.24 -0.72
C 2.39 -2.14 -1.23
N -1.88 -0.97 -1.84
N -2.73 0.86 3.29
N -3.25 0.76 -2.59
C -1.41 0.54 3.37
C 3.14 0.16 -0.67
C 0.17 -0.50 -0.52

**CC[C@@H](C#N)O[C@H]1CN[C@@H](N)C[C@@]1(F)OC(=O)c1nn[nH]n1, C11H16FN7O3**

Rotational constants (GHz): 0.338, 0.227, 0.161

38
CC[C@@H](C#N)O[C@H]1CN[C@@H](N)C[C@@]1(F)OC(=O)c1nn[nH]n1 C11H16FN7O3
F -2.31 0.72 -1.49
C 2.53 -1.26 0.57
C 1.21 2.95 -1.72
H 1.51 -2.34 2.14
C -2.11 -1.76 -0.02
C -2.84 0.09 1.33
H 3.26 -2.30 2.32
N 1.51 4.23 -2.03
H 2.52 -3.35 1.11
C 1.45 -2.55 -1.24
N 3.15 2.97 -2.31
H -0.76 -1.26 -1.63
N -3.08 0.45 2.72
O -0.14 1.18 -1.08
N 2.75 4.22 -2.41
H 4.09 2.68 -2.55
H -2.98 -1.66 -0.68
C 2.45 -2.38 1.60
H -3.72 0.20 0.69
C -0.95 -0.96 -0.60
N -2.49 -1.32 1.32
H 1.54 -0.46 -1.16
H -3.86 -0.10 3.07
H -3.33 1.43 2.79
H -0.87 0.93 1.46
C 1.42 -1.29 -0.46
O 0.18 -1.18 0.23
H 2.48 -0.28 1.06
N 1.46 -3.53 -1.85
H -1.72 -1.46 1.96
H -2.06 2.03 0.73
H 3.48 -1.30 0.04
C -1.73 1.00 0.79
O -1.03 3.28 -1.01
N 2.24 2.12 -1.89
H -1.83 -2.81 0.01
C -0.13 2.52 -1.23
C -1.30 0.53 -0.58

**CN(C)c1cc(N)no1, C5H9N3O**

Rotational constants (GHz): 4.127, 1.081, 0.874

18
CN(C)c1cc(N)no1 C5H9N3O
N -0.79 -1.09 -0.12
C 0.96 0.67 -0.41
H -0.37 -3.07 -0.57
H -2.57 -0.62 0.85
H -2.32 -2.33 0.50
C -0.25 0.17 -0.05
N 1.81 3.02 -0.27
H 0.84 -2.31 0.48
H 2.37 2.91 -1.10
C -1.84 -1.41 0.83
H 1.43 3.96 -0.20
C 0.82 2.06 -0.14
H 1.83 0.15 -0.78
N -0.35 2.37 0.34
H -1.45 -1.56 1.84
C 0.17 -2.15 -0.37
H 0.76 -1.91 -1.25
O -1.05 1.14 0.41

**C=CO[C@@H](/C=C/F)C(=O)OC, C7H9FO3**

Rotational constants (GHz): 1.379, 0.733, 0.569

20
C=CO[C@@H](/C=C/F)C(=O)OC C7H9FO3
O 1.63 -1.01 -0.16
C -1.47 -1.79 1.23
O -1.57 0.36 0.13
H -0.18 2.09 -1.37
H -0.67 -0.96 -1.18
C -0.32 0.79 -3.01
H -0.45 -0.20 -3.43
H 2.22 -0.29 2.28
C -0.31 1.07 -1.71
C 2.17 0.68 1.78
H -2.79 -0.18 1.62
H -0.65 -2.21 0.66
C -1.97 -0.57 1.04
H -1.92 -2.40 1.99
C 0.82 -0.17 0.09
H 3.02 0.80 1.13
O 0.95 0.77 1.03
H 2.12 1.48 2.51
F -0.14 1.73 -3.93
C -0.48 -0.00 -0.70